## Heats of reaction, computed (gas phase, 298.15 K, machine-learned potential, ±3 kJ/mol)

reaction: type; heat of reaction (kJ/mol); ΔG (kJ/mol)
- C=CCC(C=C)OC=N + chlorine, ClCl ⇌ C=CC(Cl)C(C=C)OC=N + hydrogen chloride, Cl: chlorination of a saturated carbon; -123; -118
- C=CCOC=N + chlorine, ClCl ⇌ C=CC(Cl)OC=N + hydrogen chloride, Cl: chlorination of a saturated carbon; -125; -123
- C#CC(C=C)OCC=CC=C + 1,3-butadiene, C=CC=C ⇌ C#CC(C=C)OCC=CC1CC=CCC1: Diels-Alder reaction with 1,3-butadiene; -150; -90
- C#CC(C=C)OCC=CNC(C)=O + 1,3-butadiene, C=CC=C ⇌ C#CC(OCC=CNC(C)=O)C1CC=CCC1: Diels-Alder reaction with 1,3-butadiene; -173; -109